**Conformers, computed (gas phase, atoms numbered as in the SMILES, hydrogens last, ±0.1 kcal/mol)**

**CC(C)[C@H]1CNC[C@H]([C@@H](O)C2CC2)[C@H]1NCCl**

| conformer | shape | energy above the lowest (kcal/mol) |
| --- | --- | --- |
| 1 | C1-C2-C4-C5 53°; C7-C8-C9-O10 160°; C8-C9-O10-H33 51°; C8-C9-C11-C12 158°; C8-C14-N15-C16 -144°; C2 on C4 axial; C9 on C8 equatorial; N15 on C14 equatorial; hydrogen bond O10-H···N15 2.03 Å | 0.00 |
| 2 | C1-C2-C4-C5 30°; C7-C8-C9-O10 -64°; C8-C9-O10-H33 -78°; C8-C9-C11-C12 149°; C8-C14-N15-C16 -143°; C2 on C4 axial; C9 on C8 equatorial; N15 on C14 equatorial | 0.23 |
| 3 | C1-C2-C4-C5 55°; C7-C8-C9-O10 -70°; C8-C9-O10-H33 -80°; C8-C9-C11-C12 147°; C8-C14-N15-C16 -150°; C2 on C4 axial; C9 on C8 equatorial; N15 on C14 equatorial | 1.56 |
| 4 | C1-C2-C4-C5 -176°; C7-C8-C9-O10 -60°; C8-C9-O10-H33 -39°; C8-C9-C11-C12 -91°; C8-C14-N15-C16 -95°; C2 on C4 axial; C9 on C8 equatorial; N15 on C14 equatorial | 1.64 |
| 5 | C1-C2-C4-C5 -84°; C7-C8-C9-O10 162°; C8-C9-O10-H33 49°; C8-C9-C11-C12 -96°; C8-C14-N15-C16 -158°; C2 on C4 axial; C9 on C8 equatorial; N15 on C14 equatorial; hydrogen bond O10-H···N15 1.97 Å | 3.73 |

**CO[C@H](C)Cl**

| conformer | shape | energy above the lowest (kcal/mol) |
| --- | --- | --- |
| 1 | C1-O2-C3-C4 -171° | 0.00 |
| 2 | C1-O2-C3-C4 53° | 2.05 |
| 3 | C1-O2-C3-C4 -90° | 5.05 |

**Cc1cccc2ccc(S(N)(=O)=O)cc12**

| conformer | shape | energy above the lowest (kcal/mol) |
| --- | --- | --- |
| 1 | C8-C9-S10-N11 70°; C9-S10-N11-H24 -128° | 0.00 |
| 2 | C8-C9-S10-N11 -84°; C9-S10-N11-H24 -65° | 0.12 |